## Conformers, calculated (isolated molecules, atoms numbered as in the SMILES, hydrogens last, ±0.4 kJ/mol)

### C#C/C=C\N[C@@H](C=C)c1ccc(C#N)cc1

| conformer | shape | energy above the lowest (kJ/mol) |
| --- | --- | --- |
| 1 | C3-C4-N5-C6 148°; C4-N5-C6-C7 171°; N5-C6-C7-C8 123°; N5-C6-C9-C10 155° | 0.00 |
| 2 | C3-C4-N5-C6 -153°; C4-N5-C6-C7 177°; N5-C6-C7-C8 -121°; N5-C6-C9-C10 146° | 1.61 |
| 3 | C3-C4-N5-C6 152°; C4-N5-C6-C7 60°; N5-C6-C7-C8 -123°; N5-C6-C9-C10 140° | 2.17 |
| 4 | C3-C4-N5-C6 -153°; C4-N5-C6-C7 71°; N5-C6-C7-C8 4°; N5-C6-C9-C10 92° | 2.76 |
| 5 | C3-C4-N5-C6 149°; C4-N5-C6-C7 166°; N5-C6-C7-C8 -7°; N5-C6-C9-C10 108° | 4.26 |

### C#CC[C@@H](C=C)NC=C

| conformer | shape | energy above the lowest (kJ/mol) |
| --- | --- | --- |
| 1 | C2-C3-C4-C5 176°; C3-C4-C5-C6 114°; C3-C4-N7-C8 158°; C4-N7-C8-C9 18° | 0.00 |
| 2 | C2-C3-C4-C5 -63°; C3-C4-C5-C6 137°; C3-C4-N7-C8 70°; C4-N7-C8-C9 17° | 1.71 |
| 3 | C2-C3-C4-C5 -70°; C3-C4-C5-C6 120°; C3-C4-N7-C8 162°; C4-N7-C8-C9 -7° | 1.95 |
| 4 | C2-C3-C4-C5 -179°; C3-C4-C5-C6 -116°; C3-C4-N7-C8 175°; C4-N7-C8-C9 -146° | 2.31 |
| 5 | C2-C3-C4-C5 -62°; C3-C4-C5-C6 -115°; C3-C4-N7-C8 68°; C4-N7-C8-C9 16° | 3.81 |

### C#CC[C@@H](C=C)N/C=C/CC

| conformer | shape | energy above the lowest (kJ/mol) |
| --- | --- | --- |
| 1 | C2-C3-C4-C5 -64°; C3-C4-C5-C6 -122°; C3-C4-N7-C8 174°; C4-N7-C8-C9 145°; C8-C9-C10-C11 121° | 0.00 |
| 2 | C2-C3-C4-C5 176°; C3-C4-C5-C6 107°; C3-C4-N7-C8 166°; C4-N7-C8-C9 -143°; C8-C9-C10-C11 -121° | 0.78 |
| 3 | C2-C3-C4-C5 -62°; C3-C4-C5-C6 -114°; C3-C4-N7-C8 67°; C4-N7-C8-C9 17°; C8-C9-C10-C11 120° | 0.92 |
| 4 | C2-C3-C4-C5 66°; C3-C4-C5-C6 136°; C3-C4-N7-C8 67°; C4-N7-C8-C9 15°; C8-C9-C10-C11 3° | 1.20 |
| 5 | C2-C3-C4-C5 72°; C3-C4-C5-C6 0°; C3-C4-N7-C8 67°; C4-N7-C8-C9 15°; C8-C9-C10-C11 -114° | 1.26 |

### C#CC[C@@H](C=C)N/C=C\CC

| conformer | shape | energy above the lowest (kJ/mol) |
| --- | --- | --- |
| 1 | C2-C3-C4-C5 -66°; C3-C4-C5-C6 136°; C3-C4-N7-C8 70°; C4-N7-C8-C9 -140°; C8-C9-C10-C11 -87° | 0.00 |
| 2 | C2-C3-C4-C5 -65°; C3-C4-C5-C6 -121°; C3-C4-N7-C8 173°; C4-N7-C8-C9 146°; C8-C9-C10-C11 86° | 0.48 |
| 3 | C2-C3-C4-C5 -69°; C3-C4-C5-C6 121°; C3-C4-N7-C8 164°; C4-N7-C8-C9 150°; C8-C9-C10-C11 -148° | 0.74 |
| 4 | C2-C3-C4-C5 178°; C3-C4-C5-C6 -4°; C3-C4-N7-C8 -64°; C4-N7-C8-C9 141°; C8-C9-C10-C11 87° | 2.04 |
| 5 | C2-C3-C4-C5 63°; C3-C4-C5-C6 134°; C3-C4-N7-C8 69°; C4-N7-C8-C9 -144°; C8-C9-C10-C11 -88° | 2.05 |

### C#CC[C@@H](C=C)N/C=C/CC(=O)O

| conformer | shape | energy above the lowest (kJ/mol) |
| --- | --- | --- |
| 1 | C2-C3-C4-C5 -64°; C3-C4-C5-C6 137°; C3-C4-N7-C8 66°; C4-N7-C8-C9 19°; C8-C9-C10-C11 124° | 0.00 |
| 2 | C2-C3-C4-C5 177°; C3-C4-C5-C6 112°; C3-C4-N7-C8 159°; C4-N7-C8-C9 16°; C8-C9-C10-C11 -111° | 0.23 |
| 3 | C2-C3-C4-C5 -66°; C3-C4-C5-C6 -123°; C3-C4-N7-C8 169°; C4-N7-C8-C9 -19°; C8-C9-C10-C11 -132° | 0.67 |
| 4 | C2-C3-C4-C5 -179°; C3-C4-C5-C6 -116°; C3-C4-N7-C8 175°; C4-N7-C8-C9 -146°; C8-C9-C10-C11 -116° | 2.51 |
| 5 | C2-C3-C4-C5 -64°; C3-C4-C5-C6 138°; C3-C4-N7-C8 69°; C4-N7-C8-C9 16°; C8-C9-C10-C11 -109° | 3.25 |

### C#CC[C@@H](C=C)N/C=C\Cc1ccccc1

| conformer | shape | energy above the lowest (kJ/mol) |
| --- | --- | --- |
| 1 | C2-C3-C4-C5 -178°; C3-C4-C5-C6 -114°; C3-C4-N7-C8 176°; C4-N7-C8-C9 -145°; C8-C9-C10-C11 -97° | 0.00 |
| 2 | C2-C3-C4-C5 -179°; C3-C4-C5-C6 -116°; C3-C4-N7-C8 171°; C4-N7-C8-C9 -148°; C8-C9-C10-C11 101° | 0.17 |
| 3 | C2-C3-C4-C5 -65°; C3-C4-C5-C6 137°; C3-C4-N7-C8 68°; C4-N7-C8-C9 -139°; C8-C9-C10-C11 130° | 0.34 |
| 4 | C2-C3-C4-C5 -65°; C3-C4-C5-C6 -121°; C3-C4-N7-C8 171°; C4-N7-C8-C9 148°; C8-C9-C10-C11 95° | 1.70 |